**Enthalpies of homolysis (calculated, isolated molecules, 298.15 K, machine-learned potential, ±0.02 eV)**

**FC(F)c1ncno1**

bond: radicals formed, enthalpy of homolysis (eV)
C-H: F[C](F)c1ncno1 + [H] (hydrogen atom), 4.171
C-F: [F] (fluorine atom) + F[CH]c1ncno1, 4.621
C-C: F[CH]F + [c]1ncno1, 4.691
C-H: FC(F)c1n[c]no1 + [H] (hydrogen atom), 5.199

**FC(F)c1ncsn1**

C-H: F[C](F)c1ncsn1 + [H] (hydrogen atom), 4.163
C-C: F[CH]F + [c]1ncsn1, 4.548
C-F: [F] (fluorine atom) + F[CH]c1ncsn1, 4.671
C-H: FC(F)c1n[c]sn1 + [H] (hydrogen atom), 4.907

**FC(F)c1nnco1**

C-H: F[C](F)c1nnco1 + [H] (hydrogen atom), 4.239
C-F: [F] (fluorine atom) + F[CH]c1nnco1, 4.665
C-C: F[CH]F + [c]1nnco1, 4.819
C-H: FC(F)c1nn[c]o1 + [H] (hydrogen atom), 5.282

**FC(F)c1nnn[nH]1**

C-H: F[C](F)c1nnn[nH]1 + [H] (hydrogen atom), 4.278
C-F: [F] (fluorine atom) + F[CH]c1nnn[nH]1, 4.706
C-C: F[CH]F + [c]1nnn[nH]1, 4.842
N-H: FC(F)C1=NN=N[N]1 + [H] (hydrogen atom), 4.965

**FC(F)c1nnns1**

C-H: F[C](F)c1nnns1 + [H] (hydrogen atom), 4.121
C-C: F[CH]F + [c]1nnns1, 4.574
C-F: [F] (fluorine atom) + F[CH]c1nnns1, 4.591

**FC(F)c1nnon1**

C-H: F[C](F)c1nnon1 + [H] (hydrogen atom), 4.223
C-F: [F] (fluorine atom) + F[CH]c1nnon1, 4.666
C-C: F[CH]F + [c]1nnon1, 4.828

**FC(F)c1ocnc1SCc1nnn[nH]1**

C-S: FC(F)c1ocnc1[S] + [CH2]c1nnn[nH]1, 2.685
C-H: FC(F)c1ocnc1S[CH]c1nnn[nH]1 + [H] (hydrogen atom), 3.907
C-H: F[C](F)c1ocnc1SCc1nnn[nH]1 + [H] (hydrogen atom), 4.116
C-S: FC(F)c1[c]nco1 + [S]Cc1nnn[nH]1, 4.234
C-F: [F] (fluorine atom) + F[CH]c1ocnc1SCc1nnn[nH]1, 4.543
C-C: [CH2]Sc1ncoc1C(F)F + [c]1nnn[nH]1, 4.824
N-H: FC(F)c1ocnc1SCC1=NN=N[N]1 + [H] (hydrogen atom), 4.860
C-C: F[CH]F + [c]1ocnc1SCc1nnn[nH]1, 4.934
C-H: FC(F)c1o[c]nc1SCc1nnn[nH]1 + [H] (hydrogen atom), 5.208

**FC(F)n1cnnc1**

C-N: F[CH]F + C1=NN=C[N]1, 3.926
C-H: F[C](F)n1cnnc1 + [H] (hydrogen atom), 4.390
C-F: [F] (fluorine atom) + F[CH]n1cnnc1, 5.097
C-H: FC(F)n1[c]nnc1 + [H] (hydrogen atom), 5.106